Proton affinities (calculated, gas phase, 298.15 K, ±0.5 kcal/mol)

C#Cc1ccccc1N

ion formed	atom	proton affinity (kcal/mol)
C#Cc1ccccc1[NH3+]	N	211.0

C=Cc1ccccc1N

ion formed	atom	proton affinity (kcal/mol)
C=Cc1ccccc1[NH3+]	N	213.1

C=Cc1ccccc1O

ion formed	atom	proton affinity (kcal/mol)
C=Cc1ccccc1[OH2+]	O	183.6